**Electron affinities of radicals (computed, gas phase, 298.15 K, ±2 kJ/mol)**

| radical | anion | electron affinity (kJ/mol) |
| --- | --- | --- |
| NC1CCCC1[S] | NC1CCCC1[S-] | 221.7 |
| [NH]C1CCCC1[N+](=O)[O-] | [NH-]C1CCCC1[N+](=O)[O-] | 160.4 |
| [NH]C1CCCC1c1ccccc1 | [NH-]C1CCCC1c1ccccc1 | 105.6 |
| [NH]CC1CCCC1C(=O)OO | [NH-]CC1CCCC1C(=O)OO | 122.3 |
| NCC1CCC[C]1C(=O)OO | NCC1CCC[C-]1C(=O)OO | 197.9 |
| NCC1CCCC1C(=O)O[O] | NCC1CCCC1C(=O)O[O-] | 226.8 |
| [NH]CC1CCCC1C1CC1 | [NH-]CC1CCCC1C1CC1 | 90.9 |
| [NH]CC1CCCC1C=O | [NH-]CC1CCCC1C=O | 114.0 |
| NCC1CCC[C]1C=O | NCC1CCC[C-]1C=O | 175.9 |
| [NH]CC1CCCC1CN | [NH-]CC1CCCC1CN | 114.2 |
| [NH]CC1CCCC1Cc1ccccc1 | [NH-]CC1CCCC1Cc1ccccc1 | 101.4 |